Computed electron affinities of radicals (gas phase, 298.15 K, ±2 kJ/mol):

radical: anion, electron affinity (kJ/mol)
[NH]Cc1cc(-c2ccco2)n[nH]1: [NH-]Cc1cc(-c2ccco2)n[nH]1, 153
CC(=O)NCNC(=O)[CH]C(C)C: CC(=O)NCNC(=O)[CH-]C(C)C, 178
[NH]c1ccc(C2C=CCOO2)cc1: [NH-]c1ccc(C2C=CCOO2)cc1, 187
[CH2]C(=O)NCNC(=O)CC(C)C: [CH2-]C(=O)NCNC(=O)CC(C)C, 191
[CH2]C(=O)OCC(=N)C(=C)C: C=C(C)C(=N)COC([CH2-])=O, 204
C=CC1=NC(OC)=C[N]1: C=Cc1nc(OC)c[n-]1, 207
NCC1=CC(c2ccco2)=N[N]1: NCc1cc(-c2ccco2)n[n-]1, 274
CC(=O)[N]CNC(=O)CC(C)C: CC(=O)[N-]CNC(=O)CC(C)C, 308
CC(=O)NC[N]C(=O)CC(C)C: CC(=O)NC[N-]C(=O)CC(C)C, 310